**Conformers (computed, gas phase, atoms numbered as in the SMILES, hydrogens last, ±0.1 kcal/mol)**

CC[C@H]1CC[C@@H](c2ccc(F)cc2)CC1:

| conformer | shape | relative energy (kcal/mol) |
| --- | --- | --- |
| 1 | C1-C2-C3-C4 62°; C5-C6-C7-C8 178°; C2 on C3 equatorial; C7 on C6 axial | 0.00 |
| 2 | C1-C2-C3-C4 174°; C5-C6-C7-C8 178°; C2 on C3 equatorial; C7 on C6 axial | 0.01 |
| 3 | C1-C2-C3-C4 63°; C5-C6-C7-C8 61°; C2 on C3 equatorial; C7 on C6 axial | 1.44 |
| 4 | C1-C2-C3-C4 -63°; C5-C6-C7-C8 64°; C2 on C3 equatorial; C7 on C6 axial | 2.09 |
| 5 | C1-C2-C3-C4 60°; C5-C6-C7-C8 -120° | 3.42 |

OCn1cnnn1:

| conformer | shape | relative energy (kcal/mol) |
| --- | --- | --- |
| 1 | H8-O1-C2-N3 70°; O1-C2-N3-C4 86° | 0.00 |
| 2 | H8-O1-C2-N3 -180°; O1-C2-N3-C4 -2° | 3.89 |

11
OCn1cnnn1 conformer 1, 0.00 kcal/mol
O 0.592 0.337 -1.934
C -0.093 0.890 -0.855
N -0.180 -0.020 0.269
C 0.663 -0.264 1.283
N 0.199 -1.260 1.998
N -0.957 -1.637 1.385
N -1.190 -0.906 0.351
H 0.049 -0.355 -2.319
H 0.465 1.765 -0.537
H -1.116 1.165 -1.103
H 1.569 0.285 1.463

11
OCn1cnnn1 conformer 2, 3.89 kcal/mol
O -0.999 1.257 0.902
C 0.023 1.172 -0.051
N 0.256 -0.243 -0.244
C -0.302 -1.315 0.332
N 0.254 -2.396 -0.170
N 1.168 -1.955 -1.068
N 1.179 -0.664 -1.122
H -1.194 2.182 1.060
H 0.952 1.626 0.296
H -0.265 1.603 -1.010
H -1.074 -1.266 1.075

CCc1cccc(OCS)c1:

| conformer | shape | relative energy (kcal/mol) |
| --- | --- | --- |
| 1 | C1-C2-C3-C4 90°; C6-C7-O8-C9 179°; C7-O8-C9-S10 75°; O8-C9-S10-H22 73° | 0.00 |
| 2 | C1-C2-C3-C4 -93°; C6-C7-O8-C9 179°; C7-O8-C9-S10 76°; O8-C9-S10-H22 72° | 0.10 |
| 3 | C1-C2-C3-C4 89°; C6-C7-O8-C9 0°; C7-O8-C9-S10 75°; O8-C9-S10-H22 73° | 0.11 |
| 4 | C1-C2-C3-C4 79°; C6-C7-O8-C9 1°; C7-O8-C9-S10 -76°; O8-C9-S10-H22 -73° | 0.13 |
| 5 | C1-C2-C3-C4 88°; C6-C7-O8-C9 -170°; C7-O8-C9-S10 76°; O8-C9-S10-H22 -75° | 0.25 |

CP(C)C[P@@](C)[C@@]1(N)[C@@H](C#N)CC[C@H]1/C(=N/O)B(O)O:

| conformer | shape | relative energy (kcal/mol) |
| --- | --- | --- |
| 1 | C1-P2-C4-P5 95°; P2-C4-P5-C6 -51°; C4-P5-C7-N8 -73°; P5-C7-N8-H32 54°; C13-C14-C15-N16 25°; hydrogen bond O20-H···O17 1.91 Å | 0.00 |
| 2 | C1-P2-C4-P5 76°; P2-C4-P5-C6 78°; C4-P5-C7-N8 -53°; P5-C7-N8-H32 -69°; C13-C14-C15-N16 -124°; hydrogen bond O20-H···O17 1.95 Å | 3.43 |
| 3 | C1-P2-C4-P5 58°; P2-C4-P5-C6 95°; C4-P5-C7-N8 -62°; P5-C7-N8-H32 48°; C13-C14-C15-N16 -123°; hydrogen bond O17-H···O20 1.83 Å | 8.49 |
| 4 | C1-P2-C4-P5 -73°; P2-C4-P5-C6 113°; C4-P5-C7-N8 -175°; P5-C7-N8-H32 -67°; C13-C14-C15-N16 9°; hydrogen bond O17-H···O19 1.84 Å | 10.10 |

CP(C)C[P@@](C)[C@]1(N)[C@@H](/C(=N/O)B(O)O)CC[C@@H]1C#N:

| conformer | shape | relative energy (kcal/mol) |
| --- | --- | --- |
| 1 | C1-P2-C4-P5 -173°; P2-C4-P5-C6 106°; C4-P5-C7-N8 -39°; P5-C7-N8-H32 173°; C7-C9-C10-N11 92°; hydrogen bond O14-H···O12 1.88 Å | 0.00 |
| 2 | C1-P2-C4-P5 -101°; P2-C4-P5-C6 56°; C4-P5-C7-N8 68°; P5-C7-N8-H32 65°; C7-C9-C10-N11 -119°; hydrogen bond O14-H···O12 1.96 Å | 0.02 |
| 3 | C1-P2-C4-P5 179°; P2-C4-P5-C6 76°; C4-P5-C7-N8 -69°; P5-C7-N8-H32 168°; C7-C9-C10-N11 78°; hydrogen bond O12-H···O14 1.83 Å | 0.77 |
| 4 | C1-P2-C4-P5 -167°; P2-C4-P5-C6 103°; C4-P5-C7-N8 -52°; P5-C7-N8-H32 53°; C7-C9-C10-N11 -116°; hydrogen bond N8-H···O14 2.23 Å; hydrogen bond O15-H···O12 1.92 Å | 0.81 |

N#CCNCCl:

| conformer | shape | relative energy (kcal/mol) |
| --- | --- | --- |
| 1 | C2-C3-N4-C5 66°; C3-N4-C5-Cl6 61° | 0.00 |
| 2 | C2-C3-N4-C5 176°; C3-N4-C5-Cl6 61° | 0.35 |
| 3 | C2-C3-N4-C5 -82°; C3-N4-C5-Cl6 66° | 1.57 |
| 4 | C2-C3-N4-C5 -60°; C3-N4-C5-Cl6 -75° | 3.01 |
| 5 | C2-C3-N4-C5 -59°; C3-N4-C5-Cl6 -175° | 4.40 |

11
N#CCNCCl conformer 1, 0.00 kcal/mol
N 2.044 -1.262 1.433
C 1.480 -0.897 0.493
C 0.759 -0.403 -0.686
N -0.672 -0.375 -0.428
C -1.089 0.539 0.565
Cl -0.717 2.292 0.176
H 0.951 -1.081 -1.515
H 1.165 0.581 -0.941
H -1.178 -0.240 -1.291
H -2.163 0.498 0.690
H -0.579 0.347 1.503

11
N#CCNCCl conformer 2, 0.35 kcal/mol
N -2.961 1.420 0.046
C -1.930 0.971 -0.219
C -0.610 0.427 -0.544
N -0.070 -0.296 0.595
C 1.162 -0.933 0.345
Cl 2.528 0.202 -0.123
H -0.717 -0.267 -1.378
H 0.034 1.247 -0.876
H -0.029 0.292 1.415
H 1.079 -1.619 -0.491
H 1.514 -1.444 1.232

11
N#CCNCCl conformer 3, 1.57 kcal/mol
N 0.141 -2.485 1.418
C 0.098 -1.343 1.244
C -0.023 0.121 1.088
N -0.654 0.571 -0.135
C 0.158 0.643 -1.288
Cl 0.790 -0.954 -1.910
H -0.593 0.487 1.940
H 0.971 0.560 1.149
H -1.529 0.099 -0.308
H 1.045 1.234 -1.086
H -0.403 1.066 -2.112

11
N#CCNCCl conformer 4, 3.01 kcal/mol
N -1.803 -2.012 0.234
C -1.491 -0.902 0.149
C -1.013 0.489 0.003
N 0.285 0.591 -0.634
C 1.343 -0.081 0.061
Cl 1.832 0.859 1.505
H -0.952 0.938 0.993
H -1.743 1.053 -0.572
H 0.251 0.284 -1.596
H 1.078 -1.070 0.440
H 2.211 -0.148 -0.584